**Computed heats of reaction (gas phase, 298.15 K, ±4 kJ/mol)**

reaction,type,ΔH (kJ/mol),ΔG (kJ/mol)
c1cc2c(cn1)SCSC2 + chlorine (ClCl) ⇌ ClC1SCc2ccncc2S1 + hydrogen chloride (Cl),chlorination of a saturated carbon,-112.0,-108.7
c1cc2c(cn1)SCSC2 + chlorine (ClCl) ⇌ Clc1cncc2c1CSCS2 + hydrogen chloride (Cl),chlorination of the aromatic ring,-118.4,-116.2
c1cc2c(cn1)SCSC2 + nitric acid (O[N+](=O)[O-]) ⇌ O=[N+]([O-])c1cncc2c1CSCS2 + water (O),nitration of the aromatic ring with nitric acid,-105.9,-99.8
c1cc2c(cn1)SCSC2 + hydrogen peroxide (OO) ⇌ O=S1CSc2cnccc2C1 + water (O),oxidation of the sulfur atom with hydrogen peroxide,-217.6,-211.3
c1cc2c(cn1)SCSC2 + hydrogen peroxide (OO) ⇌ O=S1CSCc2ccncc21 + water (O),oxidation of the sulfur atom with hydrogen peroxide,-200.4,-194.7
c1cc2c(cn1)SCSC2 + chlorine (ClCl) ⇌ Clc1cc2c(cn1)SCSC2 + hydrogen chloride (Cl),chlorination of the aromatic ring,-127.4,-125.5
c1cc2c(cn1)SCSC2 + chlorine (ClCl) ⇌ ClC1SCSc2cnccc21 + hydrogen chloride (Cl),chlorination of a saturated carbon,-116.3,-113.2
c1cc2c(cn1)SCSC2 + nitric acid (O[N+](=O)[O-]) ⇌ O=[N+]([O-])c1cc2c(cn1)SCSC2 + water (O),nitration of the aromatic ring with nitric acid,-120.9,-115.3
c1cc2c(cn1)nnc1cnncc12 + nitric acid (O[N+](=O)[O-]) ⇌ O=[N+]([O-])c1cncc2nnc3cnncc3c12 + water (O),nitration of the aromatic ring with nitric acid,-80.0,-75.7
c1cc2c(cn1)nnc1cnncc12 + chlorine (ClCl) ⇌ Clc1nccc2c1nnc1cnncc12 + hydrogen chloride (Cl),chlorination of the aromatic ring,-115.6,-113.7
c1cc2c(cn1)nnc1cnncc12 + chlorine (ClCl) ⇌ Clc1nncc2nnc3cnccc3c12 + hydrogen chloride (Cl),chlorination of the aromatic ring,-111.5,-109.0
c1cc2c(cn1)nnc1cnncc12 + nitric acid (O[N+](=O)[O-]) ⇌ O=[N+]([O-])c1nccc2c1nnc1cnncc12 + water (O),nitration of the aromatic ring with nitric acid,-89.9,-85.6
c1cc2c(nn1)C(OC13CCCCC1CCC3)CN2 + chlorine (ClCl) ⇌ ClC1(OC23CCCCC2CCC3)CNc2ccnnc21 + hydrogen chloride (Cl),chlorination of a saturated carbon,-123.9,-118.2
c1cc2c(nn1)C(OC13CCCCC1CCC3)CN2 + chlorine (ClCl) ⇌ Clc1cnnc2c1NCC2OC12CCCCC1CCC2 + hydrogen chloride (Cl),chlorination of the aromatic ring,-120.6,-119.0
c1cc2c(nn1)C(OC13CCCCC1CCC3)CN2 + nitric acid (O[N+](=O)[O-]) ⇌ O=[N+]([O-])c1cnnc2c1NCC2OC12CCCCC1CCC2 + water (O),nitration of the aromatic ring with nitric acid,-132.7,-125.7
c1cc2c(nn1)C(OC13CCCCC1CCC3)CN2 + chlorine (ClCl) ⇌ Clc1cc2c(nn1)C(OC13CCCCC1CCC3)CN2 + hydrogen chloride (Cl),chlorination of the aromatic ring,-125.1,-122.3
c1cc2c(nn1)C(OC13CCCCC1CCC3)CN2 + nitric acid (O[N+](=O)[O-]) ⇌ O=[N+]([O-])c1cc2c(nn1)C(OC13CCCCC1CCC3)CN2 + water (O),nitration of the aromatic ring with nitric acid,-107.3,-101.6
c1cc2c(nn1)C(OC13CCCCC1CCC3)CN2 + chlorine (ClCl) ⇌ ClC1CCC2CCCC2(OC2CNc3ccnnc32)C1 + hydrogen chloride (Cl),chlorination of a saturated carbon,-134.5,-129.9